Vibrations, calculated (gas phase, harmonic)

CC(=O)/C=C/[C@@H](O)Br, C5H7BrO2:

Harmonic vibrations (cm^-1): 41, 76, 146, 151, 158, 255, 282, 295, 388, 485, 515, 544, 653, 656, 834, 855, 977, 1010, 1019, 1049, 1156, 1205, 1250, 1278, 1316, 1327, 1399, 1452, 1480, 1489, 1693, 1741, 3048, 3091, 3120, 3168, 3196, 3209, 3837
Zero-point energy: 3.090 eV
Entropy at 298.15 K (vibrations below 60 cm^-1 counted as 60): 407.9 J/(mol K)
Rotational constants (GHz): 2.994, 0.550, 0.492

CC(=O)/C=C\[C@@H](O)Br, C5H7BrO2:

Harmonic vibrations (cm^-1): 31, 71, 132, 174, 249, 275, 290, 359, 420, 523, 594, 637, 741, 776, 831, 880, 936, 1001, 1009, 1049, 1150, 1224, 1229, 1293, 1396, 1401, 1452, 1474, 1483, 1537, 1659, 1736, 3046, 3116, 3144, 3163, 3174, 3181, 3406
Zero-point energy: 3.114 eV
Entropy at 298.15 K (vibrations below 60 cm^-1 counted as 60): 397.4 J/(mol K)
Rotational constants (GHz): 2.817, 0.683, 0.662

C#CC/N=C/CC(C)(C)C, C9H15N:

Harmonic vibrations (cm^-1): 24, 47, 90, 99, 220, 226, 270, 274, 284, 303, 322, 333, 355, 385, 408, 469, 519, 615, 643, 665, 748, 890, 913, 948, 952, 957, 963, 987, 999, 1038, 1055, 1078, 1116, 1214, 1238, 1254, 1280, 1320, 1340, 1362, 1402, 1406, 1409, 1432, 1478, 1487, 1490, 1491, 1493, 1512, 1515, 1523, 1721, 2180, 2991, 3000, 3022, 3024, 3027, 3032, 3083, 3095, 3098, 3102, 3102, 3104, 3107, 3114, 3464
Zero-point energy: 5.958 eV
Entropy at 298.15 K (vibrations below 60 cm^-1 counted as 60): 447.2 J/(mol K)
Rotational constants (GHz): 2.483, 0.638, 0.583

C=CCN(C)/C=C/SC, C7H13NS:

Harmonic vibrations (cm^-1): 37, 50, 79, 105, 150, 158, 190, 227, 286, 297, 331, 384, 421, 466, 526, 667, 723, 778, 862, 902, 929, 946, 963, 972, 973, 990, 1022, 1095, 1144, 1152, 1221, 1247, 1308, 1315, 1345, 1350, 1365, 1413, 1456, 1463, 1472, 1485, 1490, 1494, 1517, 1654, 1692, 2998, 3040, 3041, 3087, 3090, 3133, 3133, 3139, 3140, 3152, 3167, 3177, 3234
Zero-point energy: 5.123 eV
Entropy at 298.15 K (vibrations below 60 cm^-1 counted as 60): 445.4 J/(mol K)
Rotational constants (GHz): 3.515, 0.522, 0.494

CO[C@@H]1CC[C@@H]1Oc1ccccc1, C11H14O2:

Harmonic vibrations (cm^-1): 42, 63, 86, 120, 160, 185, 226, 268, 301, 328, 356, 420, 454, 519, 594, 614, 648, 682, 704, 753, 766, 833, 845, 858, 901, 916, 938, 978, 996, 997, 1015, 1022, 1046, 1101, 1114, 1139, 1158, 1164, 1171, 1182, 1193, 1209, 1244, 1258, 1265, 1277, 1291, 1306, 1328, 1358, 1381, 1397, 1476, 1482, 1491, 1499, 1501, 1517, 1532, 1636, 1652, 3007, 3011, 3031, 3085, 3090, 3093, 3144, 3147, 3159, 3184, 3190, 3204, 3211, 3218
Zero-point energy: 6.244 eV
Entropy at 298.15 K (vibrations below 60 cm^-1 counted as 60): 449.3 J/(mol K)
Rotational constants (GHz): 1.692, 0.483, 0.452

C=C(C)[C@@H]1C(=O)OC[C@@H]1C(F)(F)F, C8H9F3O2:

Harmonic vibrations (cm^-1): 60, 76, 81, 130, 150, 163, 190, 221, 255, 317, 335, 408, 430, 470, 520, 536, 590, 664, 683, 704, 717, 754, 819, 876, 908, 931, 974, 1006, 1029, 1070, 1078, 1090, 1132, 1160, 1192, 1218, 1238, 1265, 1295, 1306, 1323, 1347, 1397, 1422, 1440, 1458, 1496, 1503, 1540, 1703, 1857, 3040, 3077, 3084, 3106, 3116, 3136, 3150, 3150, 3241
Zero-point energy: 4.502 eV
Entropy at 298.15 K (vibrations below 60 cm^-1 counted as 60): 455.1 J/(mol K)
Rotational constants (GHz): 1.171, 0.701, 0.553